# Molecules in contact (computed, isolated molecules, best geometry found, against the relaxed molecules far apart, ±0.1 kcal/mol)

| pair | energy gained on contact (kcal/mol) | closest contact |
| --- | --- | --- |
| C=CF with acetic acid (CC(=O)O) | 3.4 | H···O 2.39 Å |
| COCC(=N)O with OC=O | 10.1 | N···H 1.77 Å |
| C#CCC(=O)Cl with acetonitrile (CC#N) | 4.6 | H···N 2.38 Å |